A distorted molecule: computed positions (bohr) and forces (hartree/bohr, ±0.00018); atoms in the order of the SMILES, hydrogens last

O=C(/C=C(\O)[SiH3])Cc1ccc(F)cc1

Energy above the relaxed shape: 0.1218 hartree

atom,x (bohr),y (bohr),z (bohr),Fx (hartree/bohr),Fy (hartree/bohr),Fz (hartree/bohr)
O1,-1.485,-4.852,-0.798,-0.0522,-0.0761,0.0393
C2,-0.012,-3.213,-0.555,0.0600,0.0929,-0.0765
C3,1.613,-2.232,1.453,-0.0548,-0.0996,0.0608
C4,1.422,-3.713,3.820,0.0126,0.0747,-0.0803
O5,-0.172,-5.573,4.055,-0.0028,-0.0167,0.0150
Si6,3.266,-2.567,6.517,0.0147,-0.0047,0.0290
C7,0.287,-1.678,-3.285,0.0082,-0.0468,0.0505
C8,-0.768,0.713,-2.964,0.0383,0.1503,0.0043
C9,-3.279,1.380,-2.666,0.0326,-0.1823,-0.0162
C10,-4.087,3.606,-2.262,-0.1055,0.1521,0.0157
C11,-2.537,5.616,-2.390,0.0053,0.0471,0.0231
F12,-3.421,8.101,-1.927,0.0116,-0.0436,-0.0106
C13,0.048,5.265,-2.567,-0.0281,0.1768,0.0143
C14,1.006,3.132,-2.891,0.0169,-0.2033,-0.0201
H15,2.664,-0.621,1.090,0.0217,0.0244,0.0017
H16,-1.081,-5.870,2.495,-0.0044,0.0005,-0.0121
H17,4.805,-4.855,7.342,-0.0053,0.0155,-0.0006
H18,4.897,-0.337,5.801,-0.0079,-0.0122,-0.0002
H19,1.461,-1.777,8.575,0.0079,-0.0037,-0.0073
H20,2.216,-1.771,-3.747,0.0268,0.0082,-0.0088
H21,-0.758,-2.648,-4.650,-0.0152,-0.0272,-0.0165
H22,-4.554,-0.317,-2.632,0.0055,0.0213,-0.0010
H23,-6.120,4.273,-2.009,0.0246,-0.0242,-0.0021
H24,1.206,7.062,-2.471,-0.0119,-0.0243,-0.0020
H25,3.006,2.787,-3.116,0.0013,0.0008,0.0004